**Isomers (computed, gas phase, 298.15 K)**

C11H12O (±0.02 eV):

isomer: relative enthalpy (eV)
C=Cc1ccccc1C(=C)OC: 0.000
CCc1ccccc1C#CCO: 0.243

C10H10FNO (±0.02 eV):

CC(=O)[C@H]1N[C@@H]1c1ccc(F)cc1: 0.000
Fc1ccc([C@H]2C[N@]2[C@H]2CO2)cc1: 1.486
Fc1ccc(N2C[C@H]2[C@H]2CO2)cc1: 1.608

C5H14N2OSi (±0.018 eV):

CNC(=O)N[Si](C)(C)C: 0.000
CC(=O)N[SiH2]CN(C)C: 1.925
CN(C)COC(=N)C[SiH3]: 3.473
CN(C[Si](C)(C)C)N=O: 3.727

C3H10BN (±0.011 eV):

CBN(C)C: 0.000
CCBCN: 1.333
BCN(C)C: 2.189